A relaxed molecule: computed positions (Å); atoms in no particular order

Positions:
H1 1.096 1.783 -2.053
H2 -3.744 0.069 1.481
C3 -0.266 0.143 -1.655
C4 -1.218 -2.178 1.202
N5 -1.901 1.149 -3.442
C6 1.848 0.686 -0.420
O7 2.347 1.578 0.438
C8 3.494 1.122 1.170
C9 0.684 1.257 -1.190
H10 -0.857 -3.081 1.672
C11 -0.557 -1.631 0.108
C12 -2.359 -1.554 1.686
H13 0.158 1.988 -0.580
H14 4.299 0.870 0.487
C15 -1.182 0.687 -2.663
H16 3.775 1.948 1.811
H17 3.236 0.247 1.760
H18 0.332 -0.632 -2.134
Cl19 -3.190 -2.232 3.043
C20 -1.029 -0.469 -0.497
C21 -2.848 -0.397 1.095
H22 -2.570 1.031 -0.472
O23 2.294 -0.423 -0.576
H24 0.338 -2.105 -0.268
C25 -2.179 0.140 0.003

Bonds of each atom but hydrogen, with their lengths:
C3: C9 1.536, C15 1.467, H18 1.090, C20 1.516
C4: H10 1.080, C11 1.390, C12 1.388
N5: C15 1.156
C6: O7 1.334, C9 1.508, O23 1.205
O7: C6 1.334, C8 1.435
C8: O7 1.435, H14 1.085, H16 1.083, H17 1.086
C9: H1 1.091, C3 1.536, C6 1.508, H13 1.088
C11: C4 1.390, C20 1.392, H24 1.080
C12: C4 1.388, Cl19 1.730, C21 1.388
C15: C3 1.467, N5 1.156
Cl19: C12 1.730
C20: C3 1.516, C11 1.392, C25 1.394
C21: H2 1.081, C12 1.388, C25 1.389
O23: C6 1.205
C25: C20 1.394, C21 1.389, H22 1.083

Double bond: C6=O23
Triple bond: N5#C15
Aromatic bonds: C4:C11, C4:C12, C11:C20, C12:C21, C20:C25, C21:C25

SMILES: COC(=O)C[C@H](C#N)c1ccc(Cl)cc1

Atoms in the order of the SMILES: C8, O7, C6, O23, C9, C3, C15, N5, C20, C11, C4, C12, Cl19, C21, C25